Bond strengths of CSNC(N)=S (calculated, isolated molecules, 298.15 K, machine-learned potential, ±0.4 kcal/mol)

bond: radicals formed | bond dissociation enthalpy (kcal/mol)
C-S: methyl radical, [CH3] + NC(=S)N[S] | 61.4
N-S: C[S] + [NH]C(N)=S | 61.8
C-N: CS[NH] + N[C]=S | 74.2
N-H: CS[N]C(N)=S + hydrogen atom, [H] | 85.0
C-N: CSN[C]=S + amino radical, [NH2] | 95.7
C-H: [CH2]SNC(N)=S + hydrogen atom, [H] | 96.1
N-H: CSNC([NH])=S + hydrogen atom, [H] | 96.7